Electron affinities of radicals, computed (gas phase, 298.15 K, ±0.5 kcal/mol)

| radical | anion | electron affinity (kcal/mol) |
| --- | --- | --- |
| COC(=O)C=C=C[CH]S(C)=O | COC(=O)C=C=C[CH-]S(C)=O | 47.1 |
| CN(C)CC=C=CCC[O] | CN(C)CC=C=CCC[O-] | 47.5 |
| [CH2]S(=O)CC=C=CC(=O)OC | [CH2-]S(=O)CC=C=CC(=O)OC | 47.8 |
| COC(=O)C=C=CC[O] | COC(=O)C=C=CC[O-] | 55.3 |